## Calculated conformers (isolated molecules, atoms numbered as in the SMILES, hydrogens last, ±0.4 kJ/mol)

### O=C1CC[C@H](Br)C[C@@H]1c1ccccc1

conformer	shape	energy above the lowest (kJ/mol)
1	C7-C8-C9-C10 -68°	0.0
2	C7-C8-C9-C10 -142°	11.5
3	C7-C8-C9-C10 105°	15.0
4	C7-C8-C9-C10 114°	15.8
5	C7-C8-C9-C10 138°	20.7

### O=C(O)[C@H]1CCC(=O)[C@H](Br)C1

conformer	shape	energy above the lowest (kJ/mol)
1	O1-C2-O3-H12 0°; O1-C2-C4-C5 -111°	0.0
2	O1-C2-O3-H12 0°; O1-C2-C4-C5 -12°	1.1
3	O1-C2-O3-H12 0°; O1-C2-C4-C5 116°	4.7
4	O1-C2-O3-H12 0°; O1-C2-C4-C5 -14°	15.1
5	O1-C2-O3-H12 0°; O1-C2-C4-C5 130°	19.5

### O=C(O)[C@H]1CCC(=O)[C@@H](Cl)C1

conformer	shape	energy above the lowest (kJ/mol)
1	O1-C2-O3-H12 -3°; O1-C2-C4-C5 4°	0.0
2	O1-C2-O3-H12 -1°; O1-C2-C4-C5 -13°	3.5
3	O1-C2-O3-H12 0°; O1-C2-C4-C5 -110°	3.9
4	O1-C2-O3-H12 2°; O1-C2-C4-C5 -179°	5.6
5	O1-C2-O3-H12 0°; O1-C2-C4-C5 122°	6.4

### O=C(O)[C@H]1CCC(=O)[C@H](F)C1

conformer	shape	energy above the lowest (kJ/mol)
1	O1-C2-O3-H12 0°; O1-C2-C4-C5 -111°	0.0
2	O1-C2-O3-H12 0°; O1-C2-C4-C5 -118°	2.6
3	O1-C2-O3-H12 1°; O1-C2-C4-C5 4°	3.6
4	O1-C2-O3-H12 0°; O1-C2-C4-C5 89°	4.5
5	O1-C2-O3-H12 1°; O1-C2-C4-C5 -92°	17.1

### O=C(O)[C@H]1CCC(=O)[C@@H](F)C1

conformer	shape	energy above the lowest (kJ/mol)
1	O1-C2-O3-H12 -2°; O1-C2-C4-C5 5°	0.0
2	O1-C2-O3-H12 -1°; O1-C2-C4-C5 -12°	3.2
3	O1-C2-O3-H12 2°; O1-C2-C4-C5 -178°	5.4
4	O1-C2-O3-H12 0°; O1-C2-C4-C5 122°	6.0
5	O1-C2-O3-H12 -1°; O1-C2-C4-C5 -9°	17.7

### O=C1CCC(C(F)(F)F)CC1

conformer	shape	energy above the lowest (kJ/mol)
1	C4-C5-C6-F7 -62°	0.0
2	C4-C5-C6-F7 176°	6.6
3	C4-C5-C6-F7 -62°	11.6